# Enthalpies of isomers, calculated (gas phase, 298.15 K)

## C11H18N2O4S (±0.3 kcal/mol)

isomer,ΔH relative to the lowest isomer listed (kcal/mol)
C[C@@H](CN(C)C)[C@H](C(=O)c1ccon1)S(C)(=O)=O,0.0
C[C@@H](CN(C)C)[C@@H](C(=O)c1ccon1)S(C)(=O)=O,0.0

## C9H18N2 (±0.5 kcal/mol)

isomer,ΔH relative to the lowest isomer listed (kcal/mol)
C/N=C(\CC1CCC1)N(C)C,35.3
CC(C)(C)C[C@@H](CN)CC#N,0.0
NC[C@@H]1CCC[C@H](C2CC2)N1,17.6
C=C[C@@H]1CCC[C@H](N(C)C)N1,23.0

## C7H8O6 (±0.2 kcal/mol)

isomer,ΔH relative to the lowest isomer listed (kcal/mol)
COC(=O)[C@@H]1C(=O)OC[C@@H]1C(=O)O,0.8
COC(=O)[C@@H]1C(=O)OC[C@H]1C(=O)O,0.0

## C12H21NO (±0.6 kcal/mol)

isomer,ΔH relative to the lowest isomer listed (kcal/mol)
C=C[C@@H](OC/C=C/C1CCC1)N(C)C,59.7
CO/C(CC1CCC1)=N/CC1CCC1,43.1
O=C(NC1CCC1)C1CCCCCC1,0.0
CC(C)(C)[C@@H]1CCN(C2CC2)C(=O)C1,1.3
C1CN[C@@H]2CCC[C@H]3CCC[C@]32OC1,0.2